**Isomers of C15H23NO2, calculated (gas phase, 298.15 K, machine-learned potential, ±0.012 eV)**

isomer: ΔH relative to the lowest isomer listed (eV)
- O=[N+]([O-])[C@@H]1CCCC[C@H](C#CC2CCCCC2)C1: 0.000
- O=[N+]([O-])[C@@H]1CCCC[C@@H](C#CC2CCCCC2)C1: 0.039